Conformers, calculated (isolated molecules, atoms numbered as in the SMILES, hydrogens last, ±0.4 kJ/mol)

**O[C@@H](Br)[C@H](O)CC(F)(F)F**

{"conformer": "1", "shape": "H11-O1-C2-Br3 -79°; O1-C2-C4-O5 -56°; C2-C4-O5-H14 -64°; C2-C4-C6-C7 -66°; C4-C6-C7-F8 69°; hydrogen bond O1-H···O5 2.25 Å", "energy_above_the_lowest_kj_per_mol": 0.0}
{"conformer": "2", "shape": "H11-O1-C2-Br3 -81°; O1-C2-C4-O5 -53°; C2-C4-O5-H14 -69°; C2-C4-C6-C7 -161°; C4-C6-C7-F8 57°; hydrogen bond O1-H···O5 2.22 Å", "energy_above_the_lowest_kj_per_mol": 1.5}
{"conformer": "3", "shape": "H11-O1-C2-Br3 58°; O1-C2-C4-O5 -56°; C2-C4-O5-H14 45°; C2-C4-C6-C7 -69°; C4-C6-C7-F8 -54°", "energy_above_the_lowest_kj_per_mol": 8.5}
{"conformer": "4", "shape": "H11-O1-C2-Br3 64°; O1-C2-C4-O5 180°; C2-C4-O5-H14 64°; C2-C4-C6-C7 -167°; C4-C6-C7-F8 173°", "energy_above_the_lowest_kj_per_mol": 8.9}
{"conformer": "5", "shape": "H11-O1-C2-Br3 71°; O1-C2-C4-O5 75°; C2-C4-O5-H14 -178°; C2-C4-C6-C7 -166°; C4-C6-C7-F8 -56°", "energy_above_the_lowest_kj_per_mol": 9.9}

**COc1ccc([C@H]2O[C@H]2SC)cc1**

{"conformer": "1", "shape": "C1-O2-C3-C4 0°; C5-C6-C7-O8 -9°; O8-C9-S10-C11 -89°", "energy_above_the_lowest_kj_per_mol": 0.0}
{"conformer": "2", "shape": "C1-O2-C3-C4 1°; C5-C6-C7-O8 171°; O8-C9-S10-C11 -85°", "energy_above_the_lowest_kj_per_mol": 0.4}
{"conformer": "3", "shape": "C1-O2-C3-C4 -180°; C5-C6-C7-O8 169°; O8-C9-S10-C11 146°", "energy_above_the_lowest_kj_per_mol": 4.8}
{"conformer": "4", "shape": "C1-O2-C3-C4 -1°; C5-C6-C7-O8 168°; O8-C9-S10-C11 145°", "energy_above_the_lowest_kj_per_mol": 5.6}

**CCCOC(=O)CCO**

{"conformer": "1", "shape": "C1-C2-C3-O4 -65°; C2-C3-O4-C5 177°; C3-O4-C5-O6 1°; O4-C5-C7-C8 -174°; C5-C7-C8-O9 -63°; hydrogen bond O9-H···O6 2.15 Å", "energy_above_the_lowest_kj_per_mol": 0.0}
{"conformer": "2", "shape": "C1-C2-C3-O4 -177°; C2-C3-O4-C5 -83°; C3-O4-C5-O6 0°; O4-C5-C7-C8 -170°; C5-C7-C8-O9 -63°; hydrogen bond O9-H···O6 2.12 Å", "energy_above_the_lowest_kj_per_mol": 0.5}
{"conformer": "3", "shape": "C1-C2-C3-O4 -179°; C2-C3-O4-C5 -178°; C3-O4-C5-O6 -1°; O4-C5-C7-C8 174°; C5-C7-C8-O9 63°; hydrogen bond O9-H···O6 2.14 Å", "energy_above_the_lowest_kj_per_mol": 0.5}
{"conformer": "4", "shape": "C1-C2-C3-O4 -60°; C2-C3-O4-C5 -83°; C3-O4-C5-O6 0°; O4-C5-C7-C8 -169°; C5-C7-C8-O9 -64°; hydrogen bond O9-H···O6 2.13 Å", "energy_above_the_lowest_kj_per_mol": 0.9}
{"conformer": "5", "shape": "C1-C2-C3-O4 -64°; C2-C3-O4-C5 178°; C3-O4-C5-O6 0°; O4-C5-C7-C8 -46°; C5-C7-C8-O9 74°", "energy_above_the_lowest_kj_per_mol": 8.7}

**CN(C)c1cccc(C(=O)OC[N+](=O)[O-])c1**

{"conformer": "1", "shape": "C1-N2-C4-C5 -165°; C7-C8-C9-O10 179°; C8-C9-O11-C12 178°; C9-O11-C12-N13 -80°; O11-C12-N13-O14 3°", "energy_above_the_lowest_kj_per_mol": 0.0}
{"conformer": "2", "shape": "C1-N2-C4-C5 17°; C7-C8-C9-O10 176°; C8-C9-O11-C12 177°; C9-O11-C12-N13 -81°; O11-C12-N13-O14 4°", "energy_above_the_lowest_kj_per_mol": 0.4}
{"conformer": "3", "shape": "C1-N2-C4-C5 165°; C7-C8-C9-O10 -2°; C8-C9-O11-C12 176°; C9-O11-C12-N13 -80°; O11-C12-N13-O14 -177°", "energy_above_the_lowest_kj_per_mol": 1.3}
{"conformer": "4", "shape": "C1-N2-C4-C5 -18°; C7-C8-C9-O10 -5°; C8-C9-O11-C12 178°; C9-O11-C12-N13 -81°; O11-C12-N13-O14 2°", "energy_above_the_lowest_kj_per_mol": 1.6}

**C[Si](C)(C)C[C@]12CCCC[C@H]1SCCC2**

{"conformer": "1", "shape": "C1-Si2-C5-C6 -80°; Si2-C5-C6-C7 167°; C5 on C6 axial; C15 on C6 equatorial; S12 on C11 axial; C5 on C6 equatorial; C7 on C6 axial; C10 on C11 equatorial", "energy_above_the_lowest_kj_per_mol": 0.0}
{"conformer": "2", "shape": "C1-Si2-C5-C6 50°; Si2-C5-C6-C7 -69°; C5 on C6 axial; C15 on C6 equatorial; S12 on C11 axial; C5 on C6 equatorial; C7 on C6 axial; C10 on C11 equatorial", "energy_above_the_lowest_kj_per_mol": 0.1}
{"conformer": "3", "shape": "C1-Si2-C5-C6 -58°; Si2-C5-C6-C7 -174°", "energy_above_the_lowest_kj_per_mol": 16.5}
{"conformer": "4", "shape": "C1-Si2-C5-C6 -76°; Si2-C5-C6-C7 -73°", "energy_above_the_lowest_kj_per_mol": 19.3}

**CO[C@H]1CCOC[C@H]2C[C@H](NC(=O)c3ccccc3)CCC[C@H]21**

{"conformer": "1", "shape": "C1-O2-C3-C4 70°; C9-C10-N11-C12 80°; C10-N11-C12-O13 -2°; N11-C12-C14-C15 24°", "energy_above_the_lowest_kj_per_mol": 0.0}
{"conformer": "2", "shape": "C1-O2-C3-C4 170°; C9-C10-N11-C12 156°; C10-N11-C12-O13 3°; N11-C12-C14-C15 154°", "energy_above_the_lowest_kj_per_mol": 1.8}
{"conformer": "3", "shape": "C1-O2-C3-C4 68°; C9-C10-N11-C12 76°; C10-N11-C12-O13 -3°; N11-C12-C14-C15 -157°", "energy_above_the_lowest_kj_per_mol": 3.1}
{"conformer": "4", "shape": "C1-O2-C3-C4 70°; C9-C10-N11-C12 158°; C10-N11-C12-O13 -6°; N11-C12-C14-C15 21°", "energy_above_the_lowest_kj_per_mol": 4.7}
{"conformer": "5", "shape": "C1-O2-C3-C4 67°; C9-C10-N11-C12 82°; C10-N11-C12-O13 1°; N11-C12-C14-C15 -153°", "energy_above_the_lowest_kj_per_mol": 5.3}